**Calculated proton affinities (isolated molecules, 298.15 K, ±2 kJ/mol)**

**CSc1cccc(OCCN)c1**

{"ion_formed": "CSc1cccc(OCC[NH3+])c1", "atom": "N", "proton_affinity_kj_per_mol": 929.9}
{"ion_formed": "C[SH+]c1cccc(OCCN)c1", "atom": "S", "proton_affinity_kj_per_mol": 857.2}

**CC(=O)OCC(=O)CC1CC1**

{"ion_formed": "CC(=[OH+])OCC(=O)CC1CC1", "atom": "O", "proton_affinity_kj_per_mol": 859.6}

**COC(=O)CC=CCC(=O)OC**

{"ion_formed": "COC(=O)CC=CCC(=[OH+])OC", "atom": "O", "proton_affinity_kj_per_mol": 922.7}

**C(=CC1CCC1)OCc1ccco1**

{"ion_formed": "C(=CC1CCC1)[OH+]Cc1ccco1", "atom": "O", "proton_affinity_kj_per_mol": 827.5}

**FC(F)C1CCSCC1**

{"ion_formed": "FC(F)C1CC[SH+]CC1", "atom": "S", "proton_affinity_kj_per_mol": 840.6}

**CON1CCC(N)CC1**

{"ion_formed": "CON1CCC([NH3+])CC1", "atom": "N", "proton_affinity_kj_per_mol": 931.5}
{"ion_formed": "C[OH+]N1CCC(N)CC1", "atom": "O", "proton_affinity_kj_per_mol": 825.5}

**CC(=O)Nc1nccc(C2CC2)n1**

{"ion_formed": "CC(=O)Nc1nc(C2CC2)cc[nH+]1", "atom": "N", "proton_affinity_kj_per_mol": 974.9}
{"ion_formed": "CC(=O)Nc1nccc(C2CC2)[nH+]1", "atom": "N", "proton_affinity_kj_per_mol": 967.6}
{"ion_formed": "CC(=[OH+])Nc1nccc(C2CC2)n1", "atom": "O", "proton_affinity_kj_per_mol": 945.0}

**CC(=O)C=NOC(=O)Cc1ccc([N+](=O)[O-])cc1**

{"ion_formed": "CC(=O)C=[NH+]OC(=O)Cc1ccc([N+](=O)[O-])cc1", "atom": "N", "proton_affinity_kj_per_mol": 832.7}
{"ion_formed": "CC(=O)C=NOC(=[OH+])Cc1ccc([N+](=O)[O-])cc1", "atom": "O", "proton_affinity_kj_per_mol": 815.1}
{"ion_formed": "CC(=[OH+])C=NOC(=O)Cc1ccc([N+](=O)[O-])cc1", "atom": "O", "proton_affinity_kj_per_mol": 811.0}

**CN(C)CC=CC(=O)O**

{"ion_formed": "C[NH+](C)CC=CC(=O)O", "atom": "N", "proton_affinity_kj_per_mol": 958.7}

**C#CN1CCC(S(C)(=O)=O)CC1=O**

{"ion_formed": "C#CN1CCC(S(C)(=O)=O)CC1=[OH+]", "atom": "O", "proton_affinity_kj_per_mol": 900.1}
{"ion_formed": "C#CN1CCC(S(C)(=O)=[OH+])CC1=O", "atom": "O", "proton_affinity_kj_per_mol": 802.9}

**CS(=O)CC(Cl)C(F)F**

{"ion_formed": "CS(=[OH+])CC(Cl)C(F)F", "atom": "O", "proton_affinity_kj_per_mol": 878.8}